Reaction enthalpies from bond strengths, calculated (gas phase, 298.15 K, bond dissociation enthalpies in kJ/mol, from a machine-learned potential, ±2 kJ/mol)

CSc1ccc(NC(C)=O)s1 + hydrogen fluoride (F) → CC(=O)F + CSc1ccc(N)s1: ΔH 36 kJ/mol
  broken: C-N in CSc1ccc(NC(C)=O)s1 308, F-H in hydrogen fluoride (F) 570
  formed: C-F in CC(=O)F 509, N-H in CSc1ccc(N)s1 333